Effects of one substituent, computed (gas phase, 298.15 K, from a machine-learned potential, ±0.5 kcal/mol):

**Bond dissociation enthalpy**

substituent      molecule                      product                               bond dissociation enthalpy (kcal/mol)
ethyl            CCc1cccc(C(F)(F)F)n1          CCc1[c]ccc(C(F)(F)F)n1 + [H]          113.4
vinyl            C=Cc1cccc(C(F)(F)F)n1         C=Cc1[c]ccc(C(F)(F)F)n1 + [H]         113.4
amino            Nc1cccc(C(F)(F)F)n1           Nc1[c]ccc(C(F)(F)F)n1 + [H]           113.5
benzyl           FC(F)(F)c1cccc(Cc2ccccc2)n1   FC(F)(F)c1cc[c]c(Cc2ccccc2)n1 + [H]   113.5
cyclopropyl      FC(F)(F)c1cccc(C2CC2)n1       FC(F)(F)c1cc[c]c(C2CC2)n1 + [H]       113.5
hydroxymethyl    OCc1cccc(C(F)(F)F)n1          OCc1[c]ccc(C(F)(F)F)n1 + [H]          113.9
mercapto         FC(F)(F)c1cccc(S)n1           FC(F)(F)c1cc[c]c(S)n1 + [H]           114.2
aminomethyl      NCc1cccc(C(F)(F)F)n1          NCc1[c]ccc(C(F)(F)F)n1 + [H]          114.4
acetamido        CC(=O)Nc1cccc(C(F)(F)F)n1     CC(=O)Nc1[c]ccc(C(F)(F)F)n1 + [H]     114.5
chloro           FC(F)(F)c1cccc(Cl)n1          FC(F)(F)c1cc[c]c(Cl)n1 + [H]          115.1
trifluoromethyl  FC(F)(F)c1cccc(C(F)(F)F)n1    FC(F)(F)c1[c]ccc(C(F)(F)F)n1 + [H]    115.2
methoxy          COc1cccc(C(F)(F)F)n1          COc1[c]ccc(C(F)(F)F)n1 + [H]          115.2
cyano            N#Cc1cccc(C(F)(F)F)n1         N#Cc1[c]ccc(C(F)(F)F)n1 + [H]         115.3
hydroxy          Oc1cccc(C(F)(F)F)n1           Oc1[c]ccc(C(F)(F)F)n1 + [H]           115.5
acetyl           CC(=O)c1cccc(C(F)(F)F)n1      CC(=O)c1[c]ccc(C(F)(F)F)n1 + [H]      115.7
fluoro           Fc1cccc(C(F)(F)F)n1           Fc1[c]ccc(C(F)(F)F)n1 + [H]           115.7
formyl           O=Cc1cccc(C(F)(F)F)n1         O=Cc1[c]ccc(C(F)(F)F)n1 + [H]         115.8
carbamoyl        NC(=O)c1cccc(C(F)(F)F)n1      NC(=O)c1[c]ccc(C(F)(F)F)n1 + [H]      116.3
methylsulfonyl   CS(=O)(=O)c1cccc(C(F)(F)F)n1  CS(=O)(=O)c1[c]ccc(C(F)(F)F)n1 + [H]  116.5
carboxy          O=C(O)c1cccc(C(F)(F)F)n1      O=C(O)c1[c]ccc(C(F)(F)F)n1 + [H]      116.5

substituent                molecule                         product                                   bond dissociation enthalpy (kcal/mol)
H                          COC(=O)CC=O                      COC(=O)[CH]C=O + [H]                      90.7
methyl                     COC(=O)CC(C)=O                   COC(=O)[CH]C(C)=O + [H]                   92.1
carboxymethyl              COC(=O)CC(=O)CC(=O)O             COC(=O)[CH]C(=O)CC(=O)O + [H]             92.2
2-hydroxyethyl             COC(=O)CC(=O)CCO                 COC(=O)[CH]C(=O)CCO + [H]                 92.6
allyl                      C=CCC(=O)CC(=O)OC                C=CCC(=O)[CH]C(=O)OC + [H]                92.7
hydroxy                    COC(=O)CC(=O)O                   COC(=O)[CH]C(=O)O + [H]                   93.1
mercapto                   COC(=O)CC(=O)S                   COC(=O)[CH]C(=O)S + [H]                   93.1
chloromethyl               COC(=O)CC(=O)CCl                 COC(=O)[CH]C(=O)CCl + [H]                 93.9
propargyl                  C#CCC(=O)CC(=O)OC                C#CCC(=O)[CH]C(=O)OC + [H]                94.0
acetyl                     COC(=O)CC(=O)C(C)=O              COC(=O)[CH]C(=O)C(C)=O + [H]              95.3
4-(trifluoromethyl)phenyl  COC(=O)CC(=O)c1ccc(C(F)(F)F)cc1  COC(=O)[CH]C(=O)c1ccc(C(F)(F)F)cc1 + [H]  95.3
phenyl                     COC(=O)CC(=O)c1ccccc1            COC(=O)[CH]C(=O)c1ccccc1 + [H]            95.6

**Hydrogenation of the C=O bond with [H][H]**

substituent      molecule                          product                          reaction enthalpy (kcal/mol)
methoxy          COCC(CC=O)OC                      COCC(CCO)OC                      -19.2
methylthio       COCC(CC=O)SC                      COCC(CCO)SC                      -17.6
H                COCCCC=O                          COCCCCO                          -17.6
4-nitrophenyl    COCC(CC=O)c1ccc([N+](=O)[O-])cc1  COCC(CCO)c1ccc([N+](=O)[O-])cc1  -17.3
allyl            C=CCC(CC=O)COC                    C=CCC(CCO)COC                    -17.2
4-methoxyphenyl  COCC(CC=O)c1ccc(OC)cc1            COCC(CCO)c1ccc(OC)cc1            -16.2
trimethylsilyl   COCC(CC=O)[Si](C)(C)C             COCC(CCO)[Si](C)(C)C             -15.7